Isomers, computed (gas phase, 298.15 K, from a machine-learned potential, ±0.2 kcal/mol):

C6H10O4S2

{"isomer": "CS[C@@H]1C[C@H](S(C)(=O)=O)C(=O)O1", "relative_enthalpy_kcal_per_mol": 1.6}
{"isomer": "CS[C@@H]1C[C@@H](S(C)(=O)=O)C(=O)O1", "relative_enthalpy_kcal_per_mol": 0.0}

C13H22

{"isomer": "C1CC[C@@]23CCC[C@@H]2CCC[C@@H]3C1", "relative_enthalpy_kcal_per_mol": 0.0}
{"isomer": "C1CC[C@@]23CCC[C@H]2CCC[C@@H]3C1", "relative_enthalpy_kcal_per_mol": 16.8}
{"isomer": "C1CC[C@@]23CCC[C@@H]2CCC[C@H]3C1", "relative_enthalpy_kcal_per_mol": 1.4}
{"isomer": "C1CC[C@@]23CCC[C@H]2CCC[C@H]3C1", "relative_enthalpy_kcal_per_mol": 1.9}

C12H14F3N3O3S2

{"isomer": "O=S(=O)(N[C@@]12CCN[C@]1(OC(F)(F)F)CCS2)c1ccncc1", "relative_enthalpy_kcal_per_mol": 0.0}
{"isomer": "O=S(=O)(N[C@@]12CCN[C@@]1(OC(F)(F)F)CCS2)c1ccncc1", "relative_enthalpy_kcal_per_mol": 9.0}

C7H10OS

{"isomer": "C#C[C@@H](O)[C@H]1CCCS1", "relative_enthalpy_kcal_per_mol": 0.0}
{"isomer": "C#C[C@@H](O)[C@@H]1CCCS1", "relative_enthalpy_kcal_per_mol": 0.5}

C16H19N5O

{"isomer": "CC(=O)c1nncc2ccnc(N[C@@]34CCNC[C@@H]3CC4)c12", "relative_enthalpy_kcal_per_mol": 0.0}
{"isomer": "CC(=O)c1nncc2ccnc(N[C@@]34CCNC[C@H]3CC4)c12", "relative_enthalpy_kcal_per_mol": 10.9}

C14H27NO3Si

{"isomer": "C[Si](C)(C)[C@@H]1CCC[C@]1(CN1CCCOC1)C(=O)O", "relative_enthalpy_kcal_per_mol": 2.0}
{"isomer": "C[Si](C)(C)[C@@H]1CCC[C@@]1(CN1CCCOC1)C(=O)O", "relative_enthalpy_kcal_per_mol": 0.0}

C3H6FNO2S

{"isomer": "CS(=O)(=O)[C@@H]1C[N@@]1F", "relative_enthalpy_kcal_per_mol": 0.0}
{"isomer": "CS(=O)(=O)[C@@H]1C[N@]1F", "relative_enthalpy_kcal_per_mol": 2.7}

C7H9NO3

{"isomer": "CC(=O)NCC(=O)/C=C/C=O", "relative_enthalpy_kcal_per_mol": 0.0}
{"isomer": "CC(=O)NCC(=O)/C=C\\C=O", "relative_enthalpy_kcal_per_mol": 2.7}